Calculated electron affinities of radicals (gas phase, 298.15 K, ±2 kJ/mol):

radical: anion | electron affinity (kJ/mol)
[CH2]S(=O)(=O)C(N)C(=O)OCCl: [CH2-]S(=O)(=O)C(N)C(=O)OCCl | 260.6
CS(=O)(=O)[C](N)C(=O)OCCl: CS(=O)(=O)[C-](N)C(=O)OCCl | 228.1
[CH2]S(=O)(=O)C(N)C(=O)OCS: [CH2-]S(=O)(=O)C(N)C(=O)OCS | 262.9
CS(=O)(=O)[C](N)C(=O)OCS: CS(=O)(=O)[C-](N)C(=O)OCS | 222.8
CS(=O)(=O)C(N)C(=O)OC[S]: CS(=O)(=O)C(N)C(=O)OC[S-] | 288.7
[CH2]S(=O)(=O)COC(=O)C(N)C#N: [CH2-]S(=O)(=O)COC(=O)C(N)C#N | 289.9
CS(=O)(=O)[CH]OC(=O)C(N)C#N: CS(=O)(=O)[CH-]OC(=O)C(N)C#N | 259.9
CS(=O)(=O)COC(=O)[C](N)C#N: CS(=O)(=O)COC(=O)[C-](N)C#N | 249.9
CS(=O)(=O)COC(=O)C([NH])C#N: CS(=O)(=O)COC(=O)C([NH-])C#N | 263.7
[CH2]S(=O)(=O)COC(=O)C(N)C(=O)O: [CH2-]S(=O)(=O)COC(=O)C(N)C(=O)O | 285.0
CS(=O)(=O)[CH]OC(=O)C(N)C(=O)O: CS(=O)(=O)[CH-]OC(=O)C(N)C(=O)O | 241.7
CS(=O)(=O)COC(=O)[C](N)C(=O)O: CS(=O)(=O)COC(=O)[C-](N)C(=O)O | 256.7
[CH2]S(=O)(=O)COC(=O)C(N)C(F)(F)F: [CH2-]S(=O)(=O)COC(=O)C(N)C(F)(F)F | 264.5
CS(=O)(=O)[CH]OC(=O)C(N)C(F)(F)F: CS(=O)(=O)[CH-]OC(=O)C(N)C(F)(F)F | 245.0
CS(=O)(=O)COC(=O)[C](N)C(F)(F)F: CS(=O)(=O)COC(=O)[C-](N)C(F)(F)F | 239.7
CS(=O)(=O)COC(=O)C([NH])C(F)(F)F: CS(=O)(=O)COC(=O)C([NH-])C(F)(F)F | 252.7
[CH2]S(=O)(=O)COC(=O)C(N)C(N)=O: [CH2-]S(=O)(=O)COC(=O)C(N)C(N)=O | 295.6
CS(=O)(=O)[CH]OC(=O)C(N)C(N)=O: CS(=O)(=O)[CH-]OC(=O)C(N)C(N)=O | 267.2
CS(=O)(=O)COC(=O)[C](N)C(N)=O: CS(=O)(=O)COC(=O)[C-](N)C(N)=O | 217.4
CS(=O)(=O)COC(=O)C([NH])C(N)=O: CS(=O)(=O)COC(=O)C([NH-])C(N)=O | 232.2
CS(=O)(=O)COC(=O)C(N)C([NH])=O: CS(=O)(=O)COC(=O)C(N)C([NH-])=O | 362.4
[CH2]S(=O)(=O)COC(=O)C(N)C=O: [CH2-]S(=O)(=O)COC(=O)C(N)C=O | 282.2
CS(=O)(=O)[CH]OC(=O)C(N)C=O: CS(=O)(=O)[CH-]OC(=O)C(N)C=O | 250.5
CS(=O)(=O)COC(=O)[C](N)C=O: CS(=O)(=O)COC(=O)[C-](N)C=O | 245.5
CS(=O)(=O)COC(=O)C([NH])C=O: CS(=O)(=O)COC(=O)C([NH-])C=O | 239.5
[CH2]S(=O)(=O)COC(=O)C(N)CN: [CH2-]S(=O)(=O)COC(=O)C(N)CN | 271.4
CS(=O)(=O)[CH]OC(=O)C(N)CN: CS(=O)(=O)[CH-]OC(=O)C(N)CN | 231.0
CS(=O)(=O)COC(=O)[C](N)CN: CS(=O)(=O)COC(=O)[C-](N)CN | 161.0
CS(=O)(=O)COC(=O)C([NH])CN: CS(=O)(=O)COC(=O)C([NH-])CN | 176.3
CS(=O)(=O)COC(=O)C(N)C[NH]: CS(=O)(=O)COC(=O)C(N)C[NH-] | 156.6
[CH2]S(=O)(=O)COC(=O)C(N)CO: [CH2-]S(=O)(=O)COC(=O)C(N)CO | 279.0
CS(=O)(=O)[CH]OC(=O)C(N)CO: CS(=O)(=O)[CH-]OC(=O)C(N)CO | 242.4
CS(=O)(=O)COC(=O)[C](N)CO: CS(=O)(=O)COC(=O)[C-](N)CO | 186.4
CS(=O)(=O)COC(=O)C([NH])CO: CS(=O)(=O)COC(=O)C([NH-])CO | 228.1
CS(=O)(=O)COC(=O)C(N)C[O]: CS(=O)(=O)COC(=O)C(N)C[O-] | 295.9
[CH2]S(=O)(=O)COC(=O)C(N)Cc1ccccc1: [CH2-]S(=O)(=O)COC(=O)C(N)Cc1ccccc1 | 265.1
CS(=O)(=O)[CH]OC(=O)C(N)Cc1ccccc1: CS(=O)(=O)[CH-]OC(=O)C(N)Cc1ccccc1 | 237.7
CS(=O)(=O)COC(=O)[C](N)Cc1ccccc1: CS(=O)(=O)COC(=O)[C-](N)Cc1ccccc1 | 160.2
CS(=O)(=O)COC(=O)C([NH])Cc1ccccc1: CS(=O)(=O)COC(=O)C([NH-])Cc1ccccc1 | 198.7
[CH2]S(=O)(=O)COC(=O)C(N)Cl: [CH2-]S(=O)(=O)COC(=O)C(N)Cl | 258.1
CS(=O)(=O)[CH]OC(=O)C(N)Cl: CS(=O)(=O)[CH-]OC(=O)C(N)Cl | 239.0
CS(=O)(=O)COC(=O)[C](N)Cl: CS(=O)(=O)COC(=O)[C-](N)Cl | 202.5
[CH2]S(=O)(=O)COC(=O)C(N)N: [CH2-]S(=O)(=O)COC(=O)C(N)N | 264.9
CS(=O)(=O)[CH]OC(=O)C(N)N: CS(=O)(=O)[CH-]OC(=O)C(N)N | 231.3
CS(=O)(=O)COC(=O)[C](N)N: CS(=O)(=O)COC(=O)[C-](N)N | 140.8
CS(=O)(=O)COC(=O)C([NH])N: CS(=O)(=O)COC(=O)C([NH-])N | 218.0